Bond lengths and angles of CS[C@@H]1CNC[C@@](S)([C@@H](C)C(=O)O)C1 (computed, gas phase, atoms numbered as in the SMILES, hydrogens last):

bond: length (Å)
C1-S2: 1.802
S2-C3: 1.810
C3-C4: 1.525
C4-N5: 1.470
N5-C6: 1.464
C6-C7: 1.528
C7-S8: 1.836
C7-C9: 1.556
C9-C10: 1.532
C9-C11: 1.531
C11=O12: 1.204
C11-O13: 1.337
C7-C14: 1.538
C14-C3: 1.531

angle: value (degrees)
C1-S2-C3: 99.7
S2-C3-C4: 111.2
S2-C3-C14: 107.8
C4-C3-C14: 110.8
C3-C4-N5: 109.8
C4-N5-C6: 110.2
N5-C6-C7: 109.7
C6-C7-S8: 107.9
C6-C7-C9: 114.7
C6-C7-C14: 109.3
S8-C7-C9: 103.1
S8-C7-C14: 108.7
C9-C7-C14: 112.7
C7-C9-C10: 113.7